**Enthalpies of isomers of C11H6O3 (computed, gas phase, 298.15 K, ±3 kJ/mol)**

isomer,enthalpy above the lowest of these (kJ/mol)
C#Cc1cc2ccc(C(=O)O)cc2o1,0.0
C#Cc1ccc2cc(C(=O)O)oc2c1,8.8